# Computed enthalpies of homolysis (gas phase, 298.15 K, from a machine-learned potential, ±2 kJ/mol)

## C=CC(N=C=O)c1ccc(OC)cc1

bond	radicals formed	enthalpy of homolysis (kJ/mol)
C-C	[CH]=C + COc1ccc([CH]N=C=O)cc1	346.0
C-N	C=C[CH]c1ccc(OC)cc1 + [N]=C=O	291.2
C-C	C=C[CH]N=C=O + COc1cc[c]cc1	352.9
C-O	C=CC(N=C=O)c1cc[c]cc1 + C[O]	428.2
C-O	C=CC(N=C=O)c1ccc([O])cc1 + [CH3]	275.4
C-H	[CH]=CC(N=C=O)c1ccc(OC)cc1 + [H]	468.1
C-H	C=[C]C(N=C=O)c1ccc(OC)cc1 + [H]	459.5
C-H	C=C[C](N=C=O)c1ccc(OC)cc1 + [H]	307.8
C-H	C=CC(N=C=O)c1[c]cc(OC)cc1 + [H]	471.8
C-H	C=CC(N=C=O)c1c[c]c(OC)cc1 + [H]	471.6
C-H	[CH2]Oc1ccc(C(C=C)N=C=O)cc1 + [H]	409.4

## C=CC(N=C=O)c1ccc([N+](=O)[O-])cc1

bond	radicals formed	enthalpy of homolysis (kJ/mol)
C-C	[CH]=C + O=C=N[CH]c1ccc([N+](=O)[O-])cc1	341.3
C-N	C=C[CH]c1ccc([N+](=O)[O-])cc1 + [N]=C=O	285.3
C-C	C=C[CH]N=C=O + O=[N+]([O-])c1cc[c]cc1	348.3
C-H	[CH]=CC(N=C=O)c1ccc([N+](=O)[O-])cc1 + [H]	469.3
C-H	C=[C]C(N=C=O)c1ccc([N+](=O)[O-])cc1 + [H]	461.3
C-H	C=C[C](N=C=O)c1ccc([N+](=O)[O-])cc1 + [H]	307.9
C-H	C=CC(N=C=O)c1[c]cc([N+](=O)[O-])cc1 + [H]	477.5
C-H	C=CC(N=C=O)c1c[c]c([N+](=O)[O-])cc1 + [H]	483.2
C-N	C=CC(N=C=O)c1cc[c]cc1 + O=[N+][O-]	307.3